Computed conformers (isolated molecules, atoms numbered as in the SMILES, hydrogens last, from a machine-learned potential, ±0.1 kcal/mol):

N#CCC(=O)c1cccc(O)c1:

| conformer | shape | energy above the lowest (kcal/mol) |
| --- | --- | --- |
| 1 | C2-C3-C4-O5 -117°; C3-C4-C6-C7 2°; C9-C10-O11-H18 -179° | 0.00 |
| 2 | C2-C3-C4-O5 0°; C3-C4-C6-C7 0°; C9-C10-O11-H18 179° | 0.42 |
| 3 | C2-C3-C4-O5 -118°; C3-C4-C6-C7 177°; C9-C10-O11-H18 175° | 0.65 |
| 4 | C2-C3-C4-O5 -118°; C3-C4-C6-C7 3°; C9-C10-O11-H18 0° | 0.69 |
| 5 | C2-C3-C4-O5 0°; C3-C4-C6-C7 179°; C9-C10-O11-H18 0° | 1.12 |

O=C(CCC[C@H]1CCN1)O/N=C/n1c(O)nnc1F:

| conformer | shape | energy above the lowest (kcal/mol) |
| --- | --- | --- |
| 1 | O1-C2-C3-C4 -64°; C2-C3-C4-C5 -61°; C3-C4-C5-C6 -61°; C4-C5-C6-C7 -163°; O1-C2-O10-N11 1°; hydrogen bond O15-H···N11 1.93 Å | 0.00 |
| 2 | O1-C2-C3-C4 118°; C2-C3-C4-C5 -58°; C3-C4-C5-C6 -69°; C4-C5-C6-C7 79°; O1-C2-O10-N11 -1°; hydrogen bond O15-H···N11 1.92 Å | 0.60 |
| 3 | O1-C2-C3-C4 -22°; C2-C3-C4-C5 -65°; C3-C4-C5-C6 -59°; C4-C5-C6-C7 90°; O1-C2-O10-N11 0°; hydrogen bond O15-H···N11 1.92 Å | 1.35 |
| 4 | O1-C2-C3-C4 8°; C2-C3-C4-C5 178°; C3-C4-C5-C6 60°; C4-C5-C6-C7 175°; O1-C2-O10-N11 1°; hydrogen bond O15-H···N11 1.93 Å | 2.00 |
| 5 | O1-C2-C3-C4 -112°; C2-C3-C4-C5 59°; C3-C4-C5-C6 178°; C4-C5-C6-C7 -170°; O1-C2-O10-N11 1°; hydrogen bond O15-H···N11 1.92 Å | 2.45 |

O=C(CCC[C@H]1CCN1)O/N=C\n1c(O)nnc1F:

| conformer | shape | energy above the lowest (kcal/mol) |
| --- | --- | --- |
| 1 | O1-C2-C3-C4 -45°; C2-C3-C4-C5 -69°; C3-C4-C5-C6 81°; C4-C5-C6-C7 176°; O1-C2-O10-N11 -2°; hydrogen bond O15-H···N9 1.61 Å | 0.00 |
| 2 | O1-C2-C3-C4 -124°; C2-C3-C4-C5 59°; C3-C4-C5-C6 178°; C4-C5-C6-C7 -168°; O1-C2-O10-N11 -7° | 8.59 |
| 3 | O1-C2-C3-C4 -14°; C2-C3-C4-C5 -68°; C3-C4-C5-C6 -171°; C4-C5-C6-C7 -50°; O1-C2-O10-N11 -3° | 9.53 |
| 4 | O1-C2-C3-C4 -88°; C2-C3-C4-C5 62°; C3-C4-C5-C6 64°; C4-C5-C6-C7 -179°; O1-C2-O10-N11 0°; hydrogen bond N9-H···O1 2.30 Å | 10.21 |

CC(=O)OCC(=N)OCOC(F)(F)F:

| conformer | shape | energy above the lowest (kcal/mol) |
| --- | --- | --- |
| 1 | C1-C2-O4-C5 -179°; C2-O4-C5-C6 -177°; O4-C5-C6-N7 2°; C5-C6-O8-C9 -176°; C6-O8-C9-O10 80° | 0.00 |
| 2 | C1-C2-O4-C5 179°; C2-O4-C5-C6 -179°; O4-C5-C6-N7 -2°; C5-C6-O8-C9 -179°; C6-O8-C9-O10 -180° | 0.63 |
| 3 | C1-C2-O4-C5 178°; C2-O4-C5-C6 89°; O4-C5-C6-N7 4°; C5-C6-O8-C9 179°; C6-O8-C9-O10 179° | 0.81 |
| 4 | C1-C2-O4-C5 180°; C2-O4-C5-C6 178°; O4-C5-C6-N7 -2°; C5-C6-O8-C9 175°; C6-O8-C9-O10 -82° | 1.30 |
| 5 | C1-C2-O4-C5 178°; C2-O4-C5-C6 -82°; O4-C5-C6-N7 88°; C5-C6-O8-C9 173°; C6-O8-C9-O10 -79° | 1.74 |

C[C@H]1CC[C@](C(N)=O)(S(=O)(=O)c2onc(C#N)c2S(C)(=O)=O)C1:

| conformer | shape | energy above the lowest (kcal/mol) |
| --- | --- | --- |
| 1 | C4-C5-C6-N7 -66°; C5-C6-N7-H32 -18°; C4-C5-S9-O10 56°; C5-S9-C12-O13 66°; C15-C18-S19-C20 115°; hydrogen bond N7-H···O10 2.14 Å | 0.00 |
| 2 | C4-C5-C6-N7 156°; C5-C6-N7-H32 24°; C4-C5-S9-O10 -46°; C5-S9-C12-O13 -76°; C15-C18-S19-C20 -114° | 0.14 |
| 3 | C4-C5-C6-N7 160°; C5-C6-N7-H32 165°; C4-C5-S9-O10 -55°; C5-S9-C12-O13 -98°; C15-C18-S19-C20 66° | 0.14 |
| 4 | C4-C5-C6-N7 -59°; C5-C6-N7-H32 -20°; C4-C5-S9-O10 66°; C5-S9-C12-O13 -78°; C15-C18-S19-C20 -113°; hydrogen bond N7-H···O10 2.10 Å | 0.20 |
| 5 | C4-C5-C6-N7 -172°; C5-C6-N7-H32 -179°; C4-C5-S9-O10 -177°; C5-S9-C12-O13 81°; C15-C18-S19-C20 110°; hydrogen bond N7-H···O10 2.05 Å | 0.79 |

C[C@H](N)c1ncnc(OCF)c1B(O)OC(=O)Nc1nnns1:

| conformer | shape | energy above the lowest (kcal/mol) |
| --- | --- | --- |
| 1 | C1-C2-N3-H28 -67°; C1-C2-C4-N5 16°; N7-C8-O9-C10 -2°; C8-O9-C10-F11 179°; C8-C12-B13-O14 140°; hydrogen bond O14-H···N3 1.71 Å; hydrogen bond N18-H···O14 1.88 Å | 0.00 |
| 2 | C1-C2-N3-H28 -66°; C1-C2-C4-N5 17°; N7-C8-O9-C10 -2°; C8-O9-C10-F11 -177°; C8-C12-B13-O14 140°; hydrogen bond O14-H···N3 1.77 Å | 0.38 |
| 3 | C1-C2-N3-H28 -64°; C1-C2-C4-N5 34°; N7-C8-O9-C10 -2°; C8-O9-C10-F11 -81°; C8-C12-B13-O14 -77° | 4.65 |